**Reaction enthalpies from bond strengths, calculated (isolated molecules, 298.15 K, bond dissociation enthalpies in kcal/mol, from a machine-learned potential, ±0.5 kcal/mol)**

CSC1C=CC=C1 + F → FC1C=CC=C1 + CS: ΔH 15.3 kcal/mol
  broken: C-S in CSC1C=CC=C1 55.1, F-H in F 136.3
  formed: C-F in FC1C=CC=C1 90.0, S-H in CS 86.1

CC(=O)C1CCCC(C2CC2)O1 + C → CC + O=CC1CCCC(C2CC2)O1: ΔH 10.5 kcal/mol
  broken: C-C in CC(=O)C1CCCC(C2CC2)O1 85.6, C-H in C 104.7
  formed: C-C in CC 90.0, C-H in O=CC1CCCC(C2CC2)O1 89.8

CCCC(=O)CC(C)=O + N → CCCN + CC(=O)CC=O: ΔH 18.0 kcal/mol
  broken: C-C in CCCC(=O)CC(C)=O 85.2, N-H in N 107.2
  formed: C-N in CCCN 85.4, C-H in CC(=O)CC=O 89.0

NCC(C=O)NC(=O)c1ccccc1 + C → CC(=O)c1ccccc1 + NCC(N)C=O: ΔH 16.5 kcal/mol
  broken: C-N in NCC(C=O)NC(=O)c1ccccc1 97.9, C-H in C 104.7
  formed: C-C in CC(=O)c1ccccc1 84.9, N-H in NCC(N)C=O 101.2